Computed bonds broken and formed (isolated molecules, 298.15 K, bond dissociation enthalpies in kJ/mol, machine-learned potential, ±2 kJ/mol):

CCC1CCN(CN)C1 + [H][H] → CN + CCC1CCNC1
Broken: C-N in CCC1CCN(CN)C1 308.2, H-H in [H][H] 435.4
Formed: C-H in CN 387.8, N-H in CCC1CCNC1 382.3
ΔH = 743.6 - 770.1 = -26.5 kJ/mol

CCC1CCN(NC(C)=O)C1 + [H][H] → CC(=O)NN1CCC(C)C1 + C
Broken: C-C in CCC1CCN(NC(C)=O)C1 374.1, H-H in [H][H] 435.4
Formed: C-H in CC(=O)NN1CCC(C)C1 424.1, C-H in C 438.0
ΔH = 809.5 - 862.1 = -52.6 kJ/mol

CCC1CCN(OC(C)=O)C1 + Br → CBr + CC(=O)ON1CCC(C)C1
Broken: C-C in CCC1CCN(OC(C)=O)C1 375.8, Br-H in Br 364.7
Formed: C-Br in CBr 293.5, C-H in CC(=O)ON1CCC(C)C1 425.5
ΔH = 740.5 - 719.0 = 21.5 kJ/mol

CCC1CCN(S(C)(=O)=O)C1 + BrBr → Br + CC(Br)C1CCN(S(C)(=O)=O)C1
Broken: H-C in CCC1CCN(S(C)(=O)=O)C1 414.5, Br-Br in BrBr 192.5
Formed: H-Br in Br 364.7, C-Br in CC(Br)C1CCN(S(C)(=O)=O)C1 297.8
ΔH = 607.0 - 662.5 = -55.5 kJ/mol

CCC1CCN(SC)C1 + BrBr → Br + CSN1CCC(CCBr)C1
Broken: H-C in CCC1CCN(SC)C1 422.9, Br-Br in BrBr 192.5
Formed: H-Br in Br 364.7, C-Br in CSN1CCC(CCBr)C1 293.5
ΔH = 615.4 - 658.2 = -42.8 kJ/mol